# Computed torsional profiles (gas phase, the rest relaxed at each angle, atoms numbered as in the SMILES, hydrogens last, from a machine-learned potential, ±0.1 kcal/mol)

## C[C@@](O)(C#N)C1CCC1

| C1-C2-C6-C7 angle (degrees) | energy (kcal/mol) |
| --- | --- |
| 0 | 5.4 |
| 60 | 2.1 |
| 120 | 5.7 |
| 180 | 0.8 |
| 240 | 5.1 |
| 300 | 0.1 |

## O=C(F)C[SiH3]

| O1-C2-C4-Si5 angle (degrees) | energy (kcal/mol) |
| --- | --- |
| 0 | 1.1 |
| 60 | 0.8 |
| 120 | 0.3 |
| 180 | 2.8 |
| 240 | 0.3 |
| 300 | 0.8 |

## C=C/C=C/C#CC

| C1-C2-C3-C4 angle (degrees) | energy (kcal/mol) |
| --- | --- |
| 0 | 3.6 |
| 60 | 4.3 |
| 120 | 5.7 |
| 180 | 0.0 |
| 240 | 5.7 |
| 300 | 4.3 |

## Nc1ccc(C2=NOCC2)cc1

| C4-C5-C6-N7 angle (degrees) | energy (kcal/mol) |
| --- | --- |
| 0 | 0.0 |
| 60 | 3.3 |
| 120 | 3.3 |
| 180 | 0.0 |
| 240 | 3.3 |
| 300 | 3.3 |

## CC(=O)O[C@@H]1C=CC2=CC=C[C@@H]21

| C1-C2-O4-C5 angle (degrees) | energy (kcal/mol) |
| --- | --- |
| 0 | 8.5 |
| 60 | 12.5 |
| 120 | 9.8 |
| 180 | 0.0 |
| 240 | 9.3 |
| 300 | 12.9 |